**Enthalpies of isomers of C14H17NO, calculated (isolated molecules, 298.15 K, ±0.011 eV)**

isomer: ΔH relative to the lowest isomer listed (eV)
C=CC/C=C/O[C@@H](C=C)c1ccc(N)cc1: 0.000
C=CC/C=C\O[C@@H](C=C)c1ccc(N)cc1: 0.014